Computed reaction energies (isolated molecules, 298.15 K, ±3 kJ/mol):

reaction: type | heat of reaction (kJ/mol)
COC(=O)C1CC(C(C)=O)OC1=O + methanol (CO) = COC(=O)C1CC(C(C)(O)OC)OC1=O: addition of methanol to the carbonyl group | -46.9
COC(=O)C1CC(C(C)=O)OC1=O + methylamine (CN) = CN=C(C)C1CC(C(=O)OC)C(=O)O1 + water (O): imine formation with methylamine | -8.2
COC(=O)C1CC(C(C)=O)OC1=O + chlorine (ClCl) = COC(=O)C1CC(C(=O)CCl)OC1=O + hydrogen chloride (Cl): chlorination of a saturated carbon | -95.8
COC(=O)C1CC(C(C)=O)OC1=O + methane (C) = ethane (CC) + COC(=O)C1CC(C=O)OC1=O: exchange of groups with methane | 47.0